**Molecules in contact, computed (gas phase, best geometry found, against the relaxed molecules far apart, ±0.4 kJ/mol)**

pair	interaction energy (kJ/mol)
CCC with Nc1ccccc1	-14
OCC([SiH3])CO with Cc1ccccc1	-28
CC(=S)CO with O	-34